Isomers of C8H8BF3S, calculated (isolated molecules, 298.15 K, from a machine-learned potential, ±0.02 eV)

isomer: relative enthalpy (eV)
- FC(F)(F)c1ccc(CBS)cc1: 0.000
- FC(F)(F)c1ccc(BCS)cc1: 0.986